**Conformers of C=C([C@H]1[C@H](CO)S[C@H](Br)N(C=O)[C@@H]1Cl)N(N)C#N, computed (isolated molecules, atoms numbered as in the SMILES, hydrogens last, ±0.4 kJ/mol)**

| conformer | shape | relative energy (kJ/mol) |
| --- | --- | --- |
| 1 | C1-C2-C3-C4 -71°; C3-C4-C5-O6 -53°; C4-C5-O6-H25 -63°; C8-N10-C11-O12 178°; C1-C2-N15-N16 -161°; hydrogen bond N16-H···O6 2.27 Å | 0.00 |
| 2 | C1-C2-C3-C4 -61°; C3-C4-C5-O6 -49°; C4-C5-O6-H25 -60°; C8-N10-C11-O12 2°; C1-C2-N15-N16 0° | 2.71 |
| 3 | C1-C2-C3-C4 -59°; C3-C4-C5-O6 -45°; C4-C5-O6-H25 -60°; C8-N10-C11-O12 178°; C1-C2-N15-N16 -2° | 7.33 |
| 4 | C1-C2-C3-C4 -59°; C3-C4-C5-O6 -58°; C4-C5-O6-H25 65°; C8-N10-C11-O12 2°; C1-C2-N15-N16 138° | 7.89 |
| 5 | C1-C2-C3-C4 -66°; C3-C4-C5-O6 -176°; C4-C5-O6-H25 83°; C8-N10-C11-O12 2°; C1-C2-N15-N16 -1° | 13.94 |